**Calculated enthalpies of isomers (isolated molecules, 298.15 K)**

C13H14N4O2 (±0.8 kcal/mol)

isomer: relative enthalpy (kcal/mol)
CN(C)c1cncnc1N(C)C#Cc1coc(O)c1: 75.4
CCc1ncc(C#Cc2ncn[nH]2)c(OC)c1OC: 65.0
COCCc1ccccc1C(=O)Nc1ccnnn1: 38.4
C=Cc1cc([C@H](O)c2nnc[nH]2)cc(N)c1C(C)=O: 17.3
NC[C@]1(C(=O)c2ncnc3cnccc23)CCCO1: 12.8
N#Cc1ncnc(OC(=O)[C@H]2CC[C@@H]3CCC[C@@H]32)n1: 1.4
O=C(O)N(Cc1ccncc1)[C@H]1CNc2cc[nH]c21: 1.3
O=C(N[C@H]1COCCc2c[nH]cc21)c1ccncn1: 0.0

C8H9F3O4 (±0.2 kcal/mol)

C=C[C@H](OC/C=C/OC(F)(F)F)C(=O)O: 1.0
C=C[C@H](OC/C=C\OC(F)(F)F)C(=O)O: 0.0

C3H7NS2 (±0.3 kcal/mol)

SC/C=N/CS: 19.2
CSC/N=C/S: 19.1
CS/C=N/CS: 17.3
CSCC(N)=S: 0.0

C11H13FO (±0.2 kcal/mol)

COc1ccc(/C(C)=C/CF)cc1: 1.0
COc1ccc(/C(C)=C\CF)cc1: 0.0